# Calculated reaction enthalpies from bond strengths (isolated molecules, 298.15 K, bond dissociation enthalpies in kJ/mol, ±2 kJ/mol)

formylacetylene, C#CC=O + chloromethane, CCl → methane, C + O=CC#CCl; broken H-C in formylacetylene, C#CC=O 555, C-Cl in chloromethane, CCl 350; formed H-C in methane, C 438, C-Cl in O=CC#CCl 458; ΔH 905 - 896 = 9 kJ/mol

OCC=CC1CCC1 + hydrogen, [H][H] → allyl alcohol, C=CCO + cyclobutane, C1CCC1; broken C-C in OCC=CC1CCC1 429, H-H in hydrogen, [H][H] 435; formed C-H in allyl alcohol, C=CCO 465, C-H in cyclobutane, C1CCC1 418; ΔH 864 - 883 = -19 kJ/mol

O=C(C=CCO)B(O)O + chloromethane, CCl → CC=CCO + O=C(Cl)B(O)O; broken C-C in O=C(C=CCO)B(O)O 391, C-Cl in chloromethane, CCl 350; formed C-C in CC=CCO 426, C-Cl in O=C(Cl)B(O)O 340; ΔH 741 - 766 = -25 kJ/mol

C=CCC=CC(C)=O + hydrogen peroxide, OO → methanol, CO + C=CCC=CC(=O)O; broken C-C in C=CCC=CC(C)=O 352, O-O in hydrogen peroxide, OO 210; formed C-O in methanol, CO 384, C-O in C=CCC=CC(=O)O 455; ΔH 562 - 839 = -277 kJ/mol